# Computed geometry (gas phase, Å, at the energy minimum)

## CCCNC(=O)[C@@H](N)S(C)(=O)=O, C6H14N2O3S

Rotational constants (GHz): 1.455, 0.509, 0.480

26
CCCNC(=O)[C@@H](N)S(C)(=O)=O C6H14N2O3S
C -0.76 -0.58 -0.13
H 2.39 -0.71 -1.59
H 0.69 -2.50 -0.86
H 0.84 -3.23 0.74
H -2.70 0.16 0.38
H -2.73 1.76 -1.95
H -1.62 3.15 -2.08
C 2.61 -0.52 -0.54
H -0.16 -1.22 1.67
N -1.44 0.47 2.02
C -1.72 2.11 -1.78
C 2.38 -1.78 0.29
H 2.62 -1.59 1.34
O 0.00 2.38 0.17
H 3.64 -0.19 -0.46
N -0.02 -1.35 0.68
O -2.39 2.91 0.59
S -1.39 2.10 -0.05
H 3.05 -2.58 -0.04
H -2.21 0.96 2.47
C 0.95 -2.30 0.18
H 1.97 0.29 -0.21
C -1.66 0.42 0.59
O -0.76 -0.64 -1.35
H -0.60 1.01 2.21
H -1.00 1.47 -2.29

## CCCNC(=O)[C@@H](N)c1ccccc1, C11H16N2O

Rotational constants (GHz): 1.531, 0.344, 0.334

30
CCCNC(=O)[C@@H](N)c1ccccc1 C11H16N2O
C 1.35 2.35 -2.91
C 2.30 1.23 -0.56
O -1.75 0.04 -0.68
C 3.17 1.48 -1.61
H -0.79 2.07 0.44
H -0.05 -3.12 0.21
H 0.97 2.79 -3.83
H -1.46 -2.35 -0.51
C -0.81 -0.00 0.09
H 1.28 1.91 1.87
H -3.59 -2.49 2.58
C -0.03 1.27 0.45
H -1.16 -3.01 2.45
H 3.38 2.23 -3.61
C -2.99 -2.10 1.76
N -0.33 -1.12 0.67
C -0.88 -2.44 0.40
H 0.45 -1.00 1.30
C 0.48 2.12 -1.86
H 2.67 0.78 0.35
C 0.95 1.55 -0.67
H -3.60 -2.06 0.87
H -0.02 1.16 2.49
H -2.71 -1.08 2.01
H -2.05 -3.98 1.29
H 4.22 1.22 -1.51
C -1.75 -2.96 1.53
N 0.65 1.13 1.73
C 2.70 2.04 -2.79
H -0.57 2.35 -1.95